## Computed reaction enthalpies from bond strengths (gas phase, 298.15 K, bond dissociation enthalpies in kJ/mol, from a machine-learned potential, ±2 kJ/mol)

CS(=O)(=O)c1cc(C=O)ccn1 + ClCl (chlorine) -> O=CCl + CS(=O)(=O)c1cc(Cl)ccn1
Broken: C-C in CS(=O)(=O)c1cc(C=O)ccn1 402.5, Cl-Cl in ClCl (chlorine) 242.0
Formed: C-Cl in O=CCl 347.1, C-Cl in CS(=O)(=O)c1cc(Cl)ccn1 400.1
ΔH = 644.5 - 747.2 = -102.7 kJ/mol